## Reaction thermochemistry (computed, isolated molecules, 298.15 K, ±3 kJ/mol)

reaction                                                                                                   ΔH (kJ/mol)  Gibbs energy of reaction (kJ/mol)
acetic acid, CC(=O)O + CC(CN)[N+](=O)[O-] -> CC(=O)NCC(C)[N+](=O)[O-] + water, O                           -27.3        -22.9
CC(=O)NCC(C)N + 2 water, O -> CC(=O)NCC(C)[N+](=O)[O-] + 3 hydrogen, [H][H]                                429.3        415.2
CC(=O)NC(Cl)C(C)c1ccccc1 + hydrogen chloride, Cl -> CC(=O)NCC(C)c1ccccc1 + chlorine, ClCl                  128.5        124.8
CC(=O)NCC(C)(Cl)c1ccccc1 + hydrogen chloride, Cl -> CC(=O)NCC(C)c1ccccc1 + chlorine, ClCl                  129.4        124.5
CC(=O)OCC(C)(Cl)C(=O)N=[N+]=[N-] + hydrogen chloride, Cl -> CC(=O)OCC(C)C(=O)N=[N+]=[N-] + chlorine, ClCl  115.8        109.8
CC(=O)OCC(CCl)C(=O)N=[N+]=[N-] + hydrogen chloride, Cl -> CC(=O)OCC(C)C(=O)N=[N+]=[N-] + chlorine, ClCl    114.7        109.9
CCCOC(C)=O + carbon dioxide, O=C=O -> CC(=O)OCC(C)C(=O)O                                                   27.2         72.6
CNC(=O)C(C)COC(C)=O + water, O -> CC(=O)OCC(C)C(=O)O + methylamine, CN                                     31.9         28.9
peracetic acid, CC(=O)OO + CCCOC(C)=O -> CC(=O)OCC(C)C(=O)OO + methane, C                                  -11.7        1.2
ethane, CC + CC(=O)OCCC(=O)OO -> CC(=O)OCC(C)C(=O)OO + methane, C                                          -16.5        -13.7
CC(=O)OCC(CCl)C(C)(C)C + hydrogen chloride, Cl -> CC(=O)OCC(C)C(C)(C)C + chlorine, ClCl                    116.9        112.8
acetic acid, CC(=O)O + CC(CO)C(C)(C)C -> CC(=O)OCC(C)C(C)(C)C + water, O                                   -20.8        -14.1
acetic acid, CC(=O)O + CC(CO)C(N)=O -> CC(=O)OCC(C)C(N)=O + water, O                                       -12.3        -5.2
ethane, CC + CC(COC=O)C(N)=O -> CC(=O)OCC(C)C(N)=O + methane, C                                            -43.5        -42.6
CC(=O)OCC(C)C + toluene, Cc1ccccc1 -> CC(=O)OCC(C)Cc1ccccc1 + methane, C                                   -13.7        0.8
CC(=O)OCC(C)Cc1ccc(Cl)cc1 + hydrogen chloride, Cl -> CC(=O)OCC(C)Cc1ccccc1 + chlorine, ClCl                123.0        119.4
CC(F)COC(=O)CCl + hydrogen chloride, Cl -> CC(=O)OCC(C)F + chlorine, ClCl                                  95.6         91.8
ethane, CC + CC(=O)OCCF -> CC(=O)OCC(C)F + methane, C                                                      -32.0        -28.2
CCN[N+](=O)[O-] + ethyl acetate, CCOC(C)=O -> CC(=O)OCC(C)N[N+](=O)[O-] + methane, C                       -21.9        -8.8
ethane, CC + CC(COC=O)N[N+](=O)[O-] -> CC(=O)OCC(C)N[N+](=O)[O-] + methane, C                              -46.1        -43.2
CC(=O)OCC(C)(O)Cl + hydrogen chloride, Cl -> CC(=O)OCC(C)O + chlorine, ClCl                                147.6        140.9
C=CCOC(C)=O + water, O -> CC(=O)OCC(C)O                                                                    -60.1        -13.2
CC(=O)OCC(CCl)ON=O + hydrogen chloride, Cl -> CC(=O)OCC(C)ON=O + chlorine, ClCl                            106.9        104.8
acetic acid, CC(=O)O + CC(CO)ON=O -> CC(=O)OCC(C)ON=O + water, O                                           -14.9        -7.2